Conformers, calculated (gas phase, atoms numbered as in the SMILES, hydrogens last, from a machine-learned potential, ±0.4 kJ/mol):

Cc1ccc(/C=C\c2cccc(Cl)c2)cc1

conformer: shape | relative energy (kJ/mol)
1: C4-C5-C6-C7 142°; C6-C7-C8-C9 143° | 0.00
2: C4-C5-C6-C7 -143°; C6-C7-C8-C9 -143° | 0.04
3: C4-C5-C6-C7 -42°; C6-C7-C8-C9 140° | 0.36
4: C4-C5-C6-C7 -39°; C6-C7-C8-C9 -41° | 0.57
5: C4-C5-C6-C7 -143°; C6-C7-C8-C9 41° | 0.59

C#C/C=C/OCC(=C)F

1: C3-C4-O5-C6 0°; C4-O5-C6-C7 180°; O5-C6-C7-C8 0° | 0.00
2: C3-C4-O5-C6 6°; C4-O5-C6-C7 -82°; O5-C6-C7-C8 -4° | 2.54
3: C3-C4-O5-C6 174°; C4-O5-C6-C7 -79°; O5-C6-C7-C8 -3° | 4.05
4: C3-C4-O5-C6 177°; C4-O5-C6-C7 -69°; O5-C6-C7-C8 119° | 6.87
5: C3-C4-O5-C6 -174°; C4-O5-C6-C7 -177°; O5-C6-C7-C8 1° | 7.54

CN[C@]1(C)C[C@H](C)CCN[C@@]1(O)P(C)C

1: C1-N2-C3-C4 58°; N10-C11-O12-H34 -155°; N10-C11-P13-C14 -67°; hydrogen bond O12-H···N2 2.00 Å | 0.00
2: C1-N2-C3-C4 -27°; N10-C11-O12-H34 -148°; N10-C11-P13-C14 -64°; hydrogen bond O12-H···N2 1.87 Å | 3.83
3: C1-N2-C3-C4 67°; N10-C11-O12-H34 -148°; N10-C11-P13-C14 -71°; hydrogen bond O12-H···N2 1.89 Å | 13.50
4: C1-N2-C3-C4 68°; N10-C11-O12-H34 -143°; N10-C11-P13-C14 -67°; hydrogen bond O12-H···N2 1.82 Å | 14.28
5: C1-N2-C3-C4 65°; N10-C11-O12-H34 -145°; N10-C11-P13-C14 65°; hydrogen bond O12-H···N2 1.89 Å | 21.50